A relaxed molecule: calculated positions (Å); atoms in no particular order

H1: at (-0.806, -3.211, 1.380)
C2: at (-0.513, -0.740, 0.261)
O3: at (3.002, 2.932, 1.300)
C4: at (2.954, 3.203, 0.142)
H5: at (3.247, 4.871, -1.140)
H6: at (-2.792, -4.376, 0.415)
H7: at (4.524, 4.621, 0.083)
C8: at (1.432, 1.460, -0.463)
C9: at (-2.864, -3.315, 0.642)
H10: at (-0.193, 2.136, -1.740)
C11: at (-0.768, 0.376, -0.727)
H12: at (1.254, -1.264, -0.264)
O13: at (0.390, -1.692, -0.280)
H14: at (-3.299, -1.874, -1.055)
C15: at (-1.752, -2.690, 1.514)
H16: at (-1.735, 0.379, -1.218)
H17: at (-1.949, -2.551, 2.574)
O18: at (2.047, 0.590, 0.092)
C19: at (3.847, 4.136, -0.609)
C20: at (-2.490, -2.317, -0.477)
H21: at (-2.509, -0.712, 1.002)
C22: at (0.086, 1.359, -1.044)
H23: at (-0.088, -0.311, 1.174)
H24: at (-1.745, -2.737, -1.149)
H25: at (4.408, 3.569, -1.350)
H26: at (-3.852, -3.104, 1.047)
O27: at (1.966, 2.707, -0.706)
C28: at (-1.805, -1.446, 0.603)

Bonds of each atom but hydrogen, with their lengths:
C2: C11 1.512, O13 1.419, H23 1.095, C28 1.512
O3: C4 1.190
C4: O3 1.190, C19 1.494, O27 1.393
C8: O18 1.201, C22 1.470, O27 1.378
C9: H6 1.087, C15 1.545, C20 1.545, H26 1.088
C11: C2 1.512, H16 1.085, C22 1.340
O13: C2 1.419, H12 0.964
C15: H1 1.088, C9 1.545, H17 1.087, C28 1.543
O18: C8 1.201
C19: C4 1.494, H5 1.087, H7 1.083, H25 1.089
C20: C9 1.545, H14 1.088, H24 1.088, C28 1.547
C22: C8 1.470, H10 1.080, C11 1.340
O27: C4 1.393, C8 1.378
C28: C2 1.512, C15 1.543, C20 1.547, H21 1.093

Double bonds: O3=C4, C8=O18, C11=C22

SMILES: CC(=O)OC(=O)/C=C\[C@H](O)C1CCC1

Atoms in the order of the SMILES: C19, C4, O3, O27, C8, O18, C22, C11, C2, O13, C28, C15, C9, C20